Enthalpies of isomers, calculated (isolated molecules, 298.15 K, from a machine-learned potential, ±0.5 kcal/mol)

C5H6BrNO

isomer,enthalpy above the lowest of these (kcal/mol)
C=C[C@@](O)(C#N)CBr,15.0
NCc1cocc1Br,12.4
N#CCC[C@@H](Br)C=O,1.1
NC(=O)C=C=CCBr,13.0
OCc1ccc(Br)[nH]1,1.3
CC#C/C(CBr)=N\O,62.2
NC(=O)/C=C/C=C/Br,0.0

C14H12O2

isomer,enthalpy above the lowest of these (kcal/mol)
C(=CCOc1ccccc1)=Cc1ccco1,65.6
O=C(Cc1ccccc1)c1cccc(O)c1,2.7
O=C(Cc1ccccc1)Oc1ccccc1,0.0
COc1ccc(CC#Cc2ccco2)cc1,68.2
C#CC(=O)/C(=C/C=C)c1ccc(OC)cc1,81.1
O=C(COc1ccccc1)c1ccccc1,16.2
O=C(/C=C/c1ccccc1)Cc1ccco1,30.2
C#C/C(=C\C=C)C(=O)c1ccc(OC)cc1,76.0
COc1ccc(C2=C[C@@H]2c2ccco2)cc1,80.8
O=C(CO)c1cccc(-c2ccccc2)c1,3.0
C(=C/Oc1ccccc1)/Oc1ccccc1,38.7
O=C(/C=C/c1ccco1)Cc1ccccc1,28.3